Bond lengths and angles, computed (gas phase, atoms numbered as in the SMILES, hydrogens last)

CC(C)c1ccnc(C(F)(F)F)c1

bond	length (Å)
C1-C2	1.528
C2-C3	1.527
C2-C4	1.508
C4:C5	1.389
C5:C6	1.392
C6:N7	1.330
N7:C8	1.333
C8-C9	1.510
C9-F10	1.333
C9-F11	1.334
C9-F12	1.340
C8:C13	1.384
C13:C4	1.397
C1-H14	1.089
C1-H15	1.091
C1-H16	1.089
C2-H17	1.092
C3-H18	1.089
C3-H19	1.089
C3-H20	1.090
C5-H21	1.082
C6-H22	1.082
C13-H23	1.080

angle	value (degrees)
C1-C2-C3	110.9
C1-C2-C4	110.7
C3-C2-C4	111.4
C2-C4-C5	121.8
C2-C4-C13	121.3
C5-C4-C13	117.0
C4-C5-C6	119.7
C5-C6-N7	123.5
C6-N7-C8	116.3
N7-C8-C9	114.2
N7-C8-C13	124.8
C9-C8-C13	121.0
C8-C9-F10	111.5
C8-C9-F11	111.5

CC(C)c1ccnc(C(N)=O)c1

bond	length (Å)
C1-C2	1.528
C2-C3	1.528
C2-C4	1.508
C4:C5	1.391
C5:C6	1.391
C6:N7	1.332
N7:C8	1.339
C8-C9	1.505
C9-N10	1.348
C9=O11	1.219
C8:C12	1.386
C12:C4	1.394
C1-H13	1.090
C1-H14	1.090
C1-H15	1.089
C2-H16	1.093
C3-H17	1.090
C3-H18	1.089
C3-H19	1.090
C5-H20	1.082
C6-H21	1.082
N10-H22	1.002
N10-H23	1.004
C12-H24	1.080

angle	value (degrees)
C1-C2-C3	110.7
C1-C2-C4	111.0
C3-C2-C4	110.9
C2-C4-C5	121.6
C2-C4-C12	121.4
C5-C4-C12	116.9
C4-C5-C6	119.7
C5-C6-N7	123.4
C6-N7-C8	116.7
N7-C8-C9	117.3
N7-C8-C12	124.0
C9-C8-C12	118.7
C8-C9-N10	114.1
C8-C9-O11	121.6